Isomers (computed, gas phase, 298.15 K)

C12H12N4O2S (±1.2 kJ/mol):

| isomer | enthalpy above the lowest of these (kJ/mol) |
| --- | --- |
| Cc1cc(C=O)nc(N(C/C=N\O)c2cscn2)c1 | 2.5 |
| Cc1cc(C=O)nc(N(C/C=N/O)c2cscn2)c1 | 0.0 |

C5H9NO2S (±1.7 kJ/mol):

| isomer | enthalpy above the lowest of these (kJ/mol) |
| --- | --- |
| CSC(=O)CC(=O)CN | 87.1 |
| CSC(=O)C(=O)N(C)C | 81.9 |
| NCC(=O)CCC(=O)S | 76.6 |
| NC[C@H]1C[C@H](S)C(=O)O1 | 58.9 |
| CSC(=O)CCC(N)=O | 0.0 |

C15H19N3O2S2 (±4 kJ/mol):

| isomer | enthalpy above the lowest of these (kJ/mol) |
| --- | --- |
| OC[C@H]1CCC[C@H](N(O)CSc2cccs2)c2nnccc21 | 309.2 |
| C[C@]1(CC(=O)c2ccccn2)C[C@@H](/N=N/C2(O)CSC2)CS1 | 174.6 |
| Cc1ccc([C@H](C)[C@]2(S(C)(=O)=O)CSCc3nc[nH]c32)cn1 | 0.0 |

C7H15NO3 (±0.9 kJ/mol):

| isomer | enthalpy above the lowest of these (kJ/mol) |
| --- | --- |
| CO[C@H](O)C[C@H]1CN[C@@H](O)C1 | 3.9 |
| CO[C@H](O)C[C@@H]1CN[C@H](O)C1 | 2.9 |
| CO[C@H](O)C[C@@H]1CN[C@@H](O)C1 | 1.4 |
| CO[C@H](O)C[C@H]1CN[C@H](O)C1 | 0.0 |

C15H25NO2S (±1.2 kJ/mol):

| isomer | enthalpy above the lowest of these (kJ/mol) |
| --- | --- |
| C1CC[C@]2(CO[C@@]34COC[C@H]3SCN4)CCC[C@H]2C1 | 58.7 |
| C1CC[C@]2(CO[C@@]34COC[C@H]3SCN4)CCC[C@@H]2C1 | 52.4 |
| C1CC[C@]2(CO[C@]34COC[C@@H]3SCN4)CCC[C@@H]2C1 | 51.3 |
| C1CC[C@]2(CO[C@]34COC[C@H]3SCN4)CCC[C@@H]2C1 | 0.0 |

C6H6N6 (±2 kJ/mol):

| isomer | enthalpy above the lowest of these (kJ/mol) |
| --- | --- |
| NCc1nnnc2ccnnc12 | 236.7 |
| CNc1nncc2ncnnc12 | 146.1 |
| c1c[nH]c(/N=N/c2cnc[nH]2)n1 | 54.7 |
| NNc1cnc2cncnc2n1 | 23.7 |
| NNc1ncc2ncncc2n1 | 8.8 |
| c1ncc(Nc2ncn[nH]2)cn1 | 0.0 |